Geometry, computed (isolated molecules, Å, at the energy minimum)

27
C11H13BrN2
N -0.82 -0.90 0.31
Br 4.56 -3.57 0.59
H -1.29 1.16 -2.44
C 0.32 -1.68 0.43
C -0.40 0.28 -0.04
H -1.50 3.48 0.50
H -0.99 2.29 1.71
H 1.87 -4.60 1.08
C 2.85 -2.77 0.51
H 1.51 1.14 -0.44
N 0.97 0.34 -0.16
C 1.46 -0.92 0.13
C -2.72 1.12 -0.08
H -2.89 0.76 0.93
H -1.70 2.81 -1.95
H -0.42 -3.62 1.01
C -0.86 2.61 0.67
H -3.34 2.00 -0.26
C -1.26 1.49 -0.30
C 0.45 -3.02 0.78
C 1.73 -3.57 0.82
C -1.05 1.96 -1.74
H -0.02 2.28 -1.92
H 0.17 2.92 0.53
C 2.75 -1.44 0.16
H 3.63 -0.85 -0.07
H -3.02 0.33 -0.77

Structure: CC(C)(C)c1nc2ccc(Br)cc2[nH]1